Distorted molecules, calculated positions (Å) and forces (kcal/mol/Å, ±0.2). Atoms in the order of the SMILES, hydrogens last

N#CC[C@H](O)/C=C\c1ccco1

Energy above the relaxed shape: 29.1 kcal/mol

Positions:
N1 -1.108 -3.714 -1.578
C2 -0.510 -3.017 -0.849
C3 0.287 -2.153 -0.007
C4 0.927 -1.054 -0.870
O5 1.910 -1.653 -1.818
C6 1.766 -0.119 -0.112
C7 1.313 0.958 0.617
C8 -0.065 1.529 0.642
C9 -0.562 2.621 1.235
C10 -1.915 2.696 0.898
C11 -2.242 1.529 0.287
O12 -1.035 0.747 0.116
H13 0.913 -2.641 0.525
H14 -0.459 -1.606 0.547
H15 0.239 -0.537 -1.468
H16 1.400 -2.239 -2.392
H17 2.865 -0.379 0.056
H18 2.055 1.551 1.131
H19 0.007 3.352 1.740
H20 -2.585 3.385 1.295
H21 -3.075 1.163 -0.108

Forces:
N1 19.0 25.4 25.0
C2 -19.1 -41.7 -36.9
C3 -107.4 98.0 -94.0
C4 65.6 -40.8 -26.9
O5 -26.5 1.3 15.7
C6 22.1 33.8 60.5
C7 -9.8 -6.8 -28.2
C8 52.1 -56.2 5.9
C9 16.7 20.1 -8.9
C10 -11.8 -39.3 5.1
C11 109.9 16.8 23.5
O12 -55.0 38.2 -4.6
H13 98.2 -72.2 84.6
H14 -0.7 1.6 21.4
H15 -31.3 13.1 -11.1
H16 4.1 2.2 0.7
H17 -39.3 5.3 -13.7
H18 -0.7 0.1 3.7
H19 10.3 12.8 8.9
H20 -24.5 25.7 3.6
H21 -71.9 -37.4 -34.3

N#CCC[SiH2]C=O

Energy above the relaxed shape: 10.0 kcal/mol

Positions:
N1 1.102 -0.120 2.870
C2 0.967 -0.576 1.805
C3 0.811 -1.181 0.523
C4 -0.568 -0.957 -0.024
Si5 -1.026 0.877 -0.343
C6 0.189 1.675 -1.462
O7 1.086 0.966 -2.014
H8 1.074 -2.276 0.578
H9 1.541 -0.690 -0.211
H10 -0.606 -1.447 -1.004
H11 -1.293 -1.448 0.596
H12 -1.126 1.533 0.940
H13 -2.354 0.955 -0.935
H14 0.087 2.672 -1.731

Forces:
N1 -4.9 -7.6 -24.1
C2 14.4 14.4 51.5
C3 39.9 -10.7 -42.2
C4 -10.9 12.9 -31.6
Si5 -15.8 -42.6 29.5
C6 59.1 -78.3 -33.1
O7 -42.5 39.4 28.2
H8 -5.9 25.2 0.6
H9 -16.5 -17.8 25.3
H10 -2.3 0.1 2.0
H11 -12.8 -0.6 7.0
H12 2.8 12.5 10.7
H13 -6.8 1.0 -8.7
H14 2.2 52.1 -15.1

CN(C)CN(C)/C=C\CCl

Energy above the relaxed shape: 34.6 kcal/mol

Positions:
C1 -0.830 1.682 -1.127
N2 -1.629 0.661 -0.571
C3 -2.933 0.642 -1.169
C4 -0.943 -0.689 -0.610
N5 0.058 -0.778 0.200
C6 -0.057 -0.588 1.564
C7 1.322 -0.785 -0.375
C8 2.582 -0.474 0.168
C9 3.030 -0.270 1.588
Cl10 3.310 -1.767 2.543
H11 -0.606 1.458 -2.195
H12 0.171 1.690 -0.610
H13 -1.278 2.604 -1.089
H14 -3.334 1.591 -1.075
H15 -3.619 -0.069 -0.715
H16 -2.854 0.386 -2.291
H17 -0.782 -0.962 -1.670
H18 -1.790 -1.385 -0.214
H19 -1.100 -1.016 1.869
H20 0.624 -1.190 2.214
H21 -0.035 0.509 1.993
H22 1.350 -0.881 -1.418
H23 3.415 -0.616 -0.568
H24 3.928 0.284 1.633
H25 2.295 0.254 2.147

Forces:
C1 71.4 -47.6 -16.7
N2 -5.4 -32.6 26.6
C3 21.3 -47.7 -41.9
C4 -195.0 7.4 -57.9
N5 173.4 -14.1 22.7
C6 -60.0 8.6 100.5
C7 55.5 36.7 57.1
C8 -16.7 -32.7 -25.9
C9 -26.0 -5.7 -18.1
Cl10 3.1 -6.9 -1.8
H11 -0.3 5.0 1.8
H12 -22.6 5.9 -9.6
H13 -24.4 50.8 7.8
H14 -22.2 43.9 1.0
H15 4.7 -3.2 3.6
H16 -6.7 7.1 26.7
H17 12.2 -0.8 10.1
H18 22.2 20.2 -19.6
H19 35.4 22.4 -10.6
H20 -1.6 9.4 -24.4
H21 -0.6 -41.6 -28.3
H22 -7.4 -8.2 -28.9
H23 -21.1 4.4 17.0
H24 22.4 9.2 -1.6
H25 -11.6 10.0 10.3